# Computed bond dissociation enthalpies (gas phase, 298.15 K, ±0.4 kcal/mol)

## OB(O)CCF

bond	radicals formed	bond dissociation enthalpy (kcal/mol)
B-O	hydroxyl radical ([OH]) + O[B]CCF	150.4
O-H	[O]B(O)CCF + hydrogen atom ([H])	115.7
C-F	[CH2]CB(O)O + fluorine atom ([F])	113.5
C-B	O[B]O + [CH2]CF	105.9
C-H	OB(O)C[CH]F + hydrogen atom ([H])	99.3
C-H	OB(O)[CH]CF + hydrogen atom ([H])	95.4
C-C	[CH2]B(O)O + [CH2]F	89.2

## OCCBr

bond	radicals formed	bond dissociation enthalpy (kcal/mol)
O-H	[O]CCBr + hydrogen atom ([H])	106.6
C-H	OC[CH]Br + hydrogen atom ([H])	100.4
C-O	hydroxyl radical ([OH]) + [CH2]CBr	93.0
C-H	O[CH]CBr + hydrogen atom ([H])	92.0
C-C	[CH2]O + [CH2]Br	87.9
C-Br	[CH2]CO + bromine atom ([Br])	72.4

## (2-hydroxyethyl)cyclobutane (OCCC1CCC1)

bond	radicals formed	bond dissociation enthalpy (kcal/mol)
O-H	[O]CCC1CCC1 + hydrogen atom ([H])	104.7
C-H	OCCC1[CH]CC1 + hydrogen atom ([H])	100.8
C-H	OCCC1C[CH]C1 + hydrogen atom ([H])	100.0
C-H	OC[CH]C1CCC1 + hydrogen atom ([H])	98.7
C-H	OCC[C]1CCC1 + hydrogen atom ([H])	97.5
C-H	O[CH]CC1CCC1 + hydrogen atom ([H])	95.0
C-O	hydroxyl radical ([OH]) + [CH2]CC1CCC1	94.1
C-C	[CH2]CO + [CH]1CCC1	90.4
C-C	[CH2]O + [CH2]C1CCC1	85.5